Geometry, computed (isolated molecules, Å, at the energy minimum):

26
C11H11ClO2S
O 2.51 2.35 -0.89
C 0.51 1.17 -0.66
O 2.15 -1.74 0.57
C -3.78 0.65 0.22
H 4.19 -0.21 2.02
H 0.02 2.12 -0.50
H 0.43 -0.93 -0.62
H -3.60 -2.66 0.94
C 2.74 0.05 -1.36
H -4.49 1.46 0.21
H 2.83 0.80 1.47
H 3.64 0.39 -1.86
H -1.25 -2.27 0.26
H -2.16 1.86 -0.47
H 4.43 0.98 0.70
C -1.96 -1.45 0.25
C -3.28 -1.68 0.63
C -2.46 0.87 -0.15
H 2.19 -0.63 -2.01
C 3.73 0.28 1.17
S 3.31 -1.02 0.01
C -0.13 -0.01 -0.52
C 1.94 1.28 -0.97
C -1.53 -0.18 -0.14
Cl -5.81 -0.89 1.09
C -4.17 -0.62 0.62
SMILES: C[S@@](=O)CC(=O)/C=C/c1ccc(Cl)cc1